Vibrations, computed (gas phase, harmonic)

Cc1ccc(C[C@](N)(O)Br)cc1, C9H12BrNO

Vibrational wavenumbers, cm⁻¹: 25, 38, 62, 88, 151, 210, 230, 253, 304, 331, 347, 353, 391, 415, 438, 490, 516, 558, 598, 652, 726, 770, 815, 820, 857, 868, 877, 954, 970, 988, 1013, 1042, 1065, 1071, 1131, 1176, 1206, 1215, 1232, 1246, 1317, 1329, 1351, 1390, 1418, 1444, 1448, 1478, 1497, 1502, 1557, 1622, 1659, 1666, 3040, 3052, 3107, 3116, 3130, 3166, 3174, 3183, 3197, 3540, 3636, 3774
Zero-point energy: 123.4 kcal/mol
Entropy at 298.15 K (vibrations below 60 cm^-1 counted as 60): 469.6 J/(mol K)
Rotational constants (GHz): 1.337, 0.385, 0.335

CC(C)CSC(=O)CS, C6H12OS2

Vibrational wavenumbers, cm⁻¹: 20, 52, 60, 74, 190, 206, 231, 241, 250, 276, 313, 366, 400, 433, 503, 575, 709, 740, 752, 819, 827, 866, 934, 971, 978, 1004, 1076, 1113, 1146, 1202, 1205, 1253, 1284, 1288, 1366, 1377, 1406, 1421, 1449, 1464, 1495, 1500, 1510, 1518, 1734, 2704, 3027, 3028, 3045, 3057, 3075, 3100, 3106, 3116, 3119, 3119, 3140
Zero-point energy: 107.5 kcal/mol
Entropy at 298.15 K (vibrations below 60 cm^-1 counted as 60): 452.9 J/(mol K)
Rotational constants (GHz): 2.017, 0.553, 0.538